Electron affinities of radicals (computed, gas phase, 298.15 K, from a machine-learned potential, ±0.6 kcal/mol)

| radical | anion | electron affinity (kcal/mol) |
| --- | --- | --- |
| [CH2]C(=O)NC12CCCNC1CCN2 | [CH2-]C(=O)NC12CCCNC1CCN2 | 42.2 |
| CC(=O)NC12CCC[N]C1CCN2 | CC(=O)NC12CCC[N-]C1CCN2 | 35.2 |
| [CH2]C(=O)NC1C(C)Cc2nnoc2C1CN | [CH2-]C(=O)NC1C(C)Cc2nnoc2C1CN | 47.7 |
| CC(=O)[N]C1C(C)Cc2nnoc2C1CN | CC(=O)[N-]C1C(C)Cc2nnoc2C1CN | 78.7 |